# Spiral of single atoms of F, F28, calculated

Start (Å):
F (-1.23, -0.11, 0.07); F (-0.90, -1.23, -0.06); F (0.15, -1.85, 0.05); F (1.32, -1.59, -0.02); F (2.22, -0.69, -0.04); F (2.40, 0.44, -0.02); F (2.00, 1.66, 0.01); F (1.11, 2.57, 0.04); F (0.07, 2.99, -0.00); F (-1.18, 2.90, -0.10); F (-2.35, 2.40, -0.01); F (-3.11, 1.38, -0.06); F (-3.55, 0.29, -0.03); F (-3.52, -0.91, -0.14); F (-3.15, -2.14, 0.01); F (-2.35, -3.18, 0.08); F (-1.38, -3.84, 0.02); F (-0.15, -4.25, -0.02); F (1.11, -4.08, 0.02); F (2.23, -3.72, -0.01); F (3.27, -3.20, 0.04); F (4.13, -2.05, -0.00); F (4.68, -1.05, -0.00); F (4.66, 0.20, 0.11); F (4.70, 1.43, -0.02); F (4.20, 2.56, 0.03); F (3.48, 3.65, 0.03); F (2.62, 4.58, 0.01)

Relaxed: 13 F2 and 2 F
Energy released: 137.7 eV, ±2%

Relaxed positions (Å):
F -3.07 -0.35 -0.33
F -2.53 -1.65 -0.44
F -0.15 -3.64 -0.27
F 1.24 -3.47 -0.39
F 2.89 -1.26 -0.25
F 3.98 -0.37 -0.20
F 3.04 2.22 -0.04
F 1.99 4.75 0.09
F 0.64 4.40 0.31
F -2.06 3.90 -0.50
F -3.24 4.24 0.20
F -4.78 1.90 0.27
F -5.76 0.89 0.38
F -5.67 -1.89 -0.16
F -6.32 -3.14 -0.24
F -3.82 -4.40 0.01
F -2.55 -5.00 0.16
F -0.31 -6.73 -0.09
F 0.88 -6.42 0.60
F 3.47 -5.10 0.09
F 4.83 -5.16 0.47
F 6.09 -2.68 0.05
F 7.01 -1.62 -0.14
F 6.38 1.04 0.10
F 6.50 3.76 -0.33
F 5.58 4.45 0.49
F 4.09 6.75 -0.09
F 3.10 7.71 0.20

Heated to 2200 K, 1.5 ps at each temperature: 14 F2 (fluorine)


# Stick-man of single atoms of C and H, C11H8

Start (Å):
C 1.21 0.05 0.09
C 0.57 1.13 0.03
C -0.63 0.97 -0.05
C -1.18 0.01 -0.00
C -0.55 -0.96 0.01
C 0.64 -1.06 -0.01
H -0.01 -3.44 -0.01
H 0.02 -4.72 -0.01
C -2.69 -0.76 0.03
C -1.75 -1.35 -0.11
C -0.85 -1.91 0.02
C 1.70 -1.11 0.04
C 2.74 -0.53 0.01
H -1.95 -7.89 -0.02
H -1.43 -6.82 0.02
H -0.83 -6.15 -0.04
H 0.81 -6.07 0.07
H 1.46 -6.95 0.02
H 1.92 -7.98 0.10

Relaxed: C11 and 4 H2
Energy released: 4661 kJ/mol, ±2%

Relaxed positions (Å):
C (1.46, 1.81, 0.05); C (0.28, 2.52, 0.02); C (-0.95, 2.59, -0.03); C (-2.13, 1.94, -0.06); C (-0.08, -1.26, 0.00); C (1.01, -0.69, 0.04); H (1.06, -4.23, -0.30); H (0.82, -4.93, -0.29); C (-2.72, 0.85, -0.08); C (-2.39, -0.45, -0.07); C (-1.43, -1.24, -0.04); C (1.76, 0.46, 0.06); C (2.82, 1.41, 0.10); H (-3.05, -9.63, -0.28); H (-2.48, -9.60, 0.20); H (-0.32, -7.73, -0.01); H (0.27, -7.76, 0.45); H (2.38, -9.73, -0.04); H (2.89, -9.88, 0.48)


# Wheel of single atoms of C and H, C15H12

Start (Å):
C (3.19, -0.04, -0.04); H (2.95, 1.10, 0.10); H (2.32, 1.98, 0.02); C (1.56, 2.71, -0.13); C (0.54, 2.94, -0.12); C (-0.56, 3.04, -0.06); H (-1.55, 2.72, 0.02); H (-2.32, 1.98, 0.02); H (-2.89, 0.96, 0.00); H (-3.02, -0.07, 0.13); C (-2.88, -1.12, 0.04); H (-2.28, -1.95, -0.04); H (-1.51, -2.73, -0.02); C (-0.43, -3.01, 0.01); C (0.40, -3.00, 0.02); H (1.64, -2.69, -0.08); C (2.38, -1.87, -0.07); H (2.93, -1.03, 0.04); H (-2.08, -0.02, 0.07); C (-1.06, 0.05, -0.03); C (0.00, 0.12, -0.06); C (1.00, 0.02, -0.01); C (2.12, 0.15, 0.05); H (0.02, -2.13, 0.08); C (0.01, -1.04, -0.02); C (0.01, 1.06, -0.01); C (0.02, 2.05, 0.07)

Relaxed: C11H4, C2H2, 2 CH2 and H2
Energy released: 2478 kcal/mol, ±2%


# Wheel of single atoms of C and N, C22N4

Start (Å):
C 4.05 -0.07 -0.01
C 3.56 1.49 0.06
C 2.95 2.37 0.02
C 2.06 3.53 0.03
C 0.68 3.76 -0.00
C -0.56 3.82 -0.12
C -2.04 3.44 0.05
C -3.04 2.46 -0.12
C -3.77 1.25 -0.07
C -3.99 0.02 -0.03
C -3.66 -1.31 0.05
C -3.01 -2.49 -0.01
C -1.99 -3.47 0.03
C -0.73 -3.73 0.15
C 0.66 -3.72 0.08
C 1.93 -3.36 -0.06
C 3.11 -2.50 0.04
C 3.66 -1.28 0.03
N -1.38 -0.10 0.04
N 0.03 0.05 0.02
N 1.35 0.05 -0.05
N 2.71 -0.09 -0.03
C 0.07 -2.63 0.05
C 0.18 -1.25 -0.00
C 0.01 1.40 -0.10
C 0.05 2.65 0.01

Relaxed: C22N4
Energy released: 30.9 eV, ±2%

Heated to 2200 K, 1.5 ps at each temperature: C22N2 and N2